Geometry, computed (gas phase, Å, at the energy minimum):

COC(=O)[C@]1(N(C)C)CCS[C@H]2[C@@H](O)C[C@H]21, C11H19NO3S:

35
COC(=O)[C@]1(N(C)C)CCS[C@H]2[C@@H](O)C[C@H]21 C11H19NO3S
C -0.753 0.221 1.340
H 1.155 -0.786 -2.352
H 0.394 -3.608 -1.450
C -0.556 1.138 -0.968
H -2.582 0.511 -0.513
C -0.958 -1.925 -1.194
H 3.133 0.267 1.539
O -0.955 1.465 1.807
C -1.709 1.529 3.024
H 0.090 1.208 -1.844
H -0.271 -2.218 -3.782
C 2.077 0.009 1.498
C 0.159 -2.682 -1.972
C 1.149 -1.567 -1.592
H 2.770 2.271 0.580
N 1.480 0.678 0.351
H 0.412 -1.866 0.416
H -0.662 2.134 -0.542
S -1.882 -0.878 -2.338
H -2.697 1.101 2.877
H -1.644 -2.514 -0.592
H 1.998 -1.070 1.404
C 0.198 -1.220 -0.435
H 2.171 -1.845 -1.350
H 1.397 2.624 -0.449
O -0.029 -3.023 -3.315
O -1.178 -0.761 1.894
C -1.933 0.648 -1.381
H -1.199 0.982 3.813
H -2.411 1.377 -2.033
H -1.777 2.582 3.268
C 1.700 2.113 0.460
C 0.108 0.223 0.063
H 1.186 2.572 1.313
H 1.620 0.308 2.454

Rotational constants (GHz): 0.780, 0.371, 0.324

COC(=O)[C@]1(N(C)C)CCS[C@H]2[C@@H](O)C[C@@H]21, C11H19NO3S:

35
COC(=O)[C@]1(N(C)C)CCS[C@H]2[C@@H](O)C[C@@H]21 C11H19NO3S
H 1.626 0.800 -1.673
H -2.016 0.402 -2.186
O -0.725 -0.308 2.381
H -2.316 1.518 0.098
C -0.003 -0.770 -0.728
H 1.641 -0.790 3.310
N 0.114 1.680 -0.501
C 1.709 0.274 3.098
H -0.038 -0.485 -1.779
H -1.076 2.905 0.729
H 0.089 3.749 -0.285
H 2.105 -1.513 -1.120
H -3.590 0.196 -1.422
H -1.061 -2.214 0.499
H 1.110 0.819 3.823
C 1.209 -1.713 -0.540
H 0.640 2.899 1.168
C -1.982 0.488 -0.016
C 1.485 1.634 -0.991
H 1.668 2.552 -1.549
H -2.407 -0.085 0.807
C -0.066 2.862 0.328
C 0.297 -2.851 -1.061
O 0.366 -2.921 -2.466
H 2.228 1.563 -0.189
H -0.536 -2.872 -2.804
H 1.462 -1.863 0.510
S -2.454 -1.872 -1.439
H 2.741 0.606 3.123
C -0.433 0.452 0.080
C -0.026 0.198 1.539
C -2.533 -0.045 -1.338
O 1.250 0.547 1.768
C -0.894 -2.002 -0.557
H 0.414 -3.839 -0.618

Rotational constants (GHz): 0.693, 0.392, 0.356